Computed conformers of FC(F)[SiH2]Cc1ccc(C(F)(F)F)cc1 (isolated molecules, atoms numbered as in the SMILES, hydrogens last, ±0.4 kJ/mol)

| conformer | shape | energy above the lowest (kJ/mol) |
| --- | --- | --- |
| 1 | F1-C2-Si4-C5 -53°; C2-Si4-C5-C6 -56°; Si4-C5-C6-C7 -85°; C8-C9-C10-F11 -151° | 0.00 |
| 2 | F1-C2-Si4-C5 -58°; C2-Si4-C5-C6 180°; Si4-C5-C6-C7 89°; C8-C9-C10-F11 -32° | 1.45 |
| 3 | F1-C2-Si4-C5 174°; C2-Si4-C5-C6 -179°; Si4-C5-C6-C7 88°; C8-C9-C10-F11 151° | 4.10 |
| 4 | F1-C2-Si4-C5 -67°; C2-Si4-C5-C6 65°; Si4-C5-C6-C7 -97°; C8-C9-C10-F11 151° | 7.13 |